Computed positions (Å), relaxed molecules. Atoms in the order of the SMILES, hydrogens last

O=C=C(CCCO)c1ccc(Cl)cc1

Bonds of each atom but hydrogen, with their lengths:
O1: C2 1.162
C2: O1 1.162, C3 1.322
C3: C2 1.322, C4 1.512, C8 1.470
C4: C3 1.512, C5 1.531, H15 1.089, H16 1.090
C5: C4 1.531, C6 1.512, H17 1.091, H18 1.091
C6: C5 1.512, O7 1.424, H19 1.093, H20 1.095
O7: C6 1.424, H21 0.958
C8: C3 1.470, C9 1.402, C14 1.397
C9: C8 1.402, C10 1.385, H22 1.084
C10: C9 1.385, C11 1.390, H23 1.080
C11: C10 1.390, Cl12 1.732, C13 1.386
Cl12: C11 1.732
C13: C11 1.386, C14 1.391, H24 1.080
C14: C8 1.397, C13 1.391, H25 1.080

Double bonds: O1=C2, C2=C3
Aromatic bonds: C8:C9, C8:C14, C9:C10, C10:C11, C11:C13, C13:C14

Positions:
O1 -0.237 2.900 -1.705
C2 -0.051 1.806 -1.360
C3 0.164 0.560 -0.975
C4 -0.553 -0.536 -1.731
C5 -1.710 -1.156 -0.943
C6 -2.755 -0.133 -0.558
O7 -3.193 0.509 -1.751
C8 1.031 0.303 0.184
C9 1.524 1.346 0.981
C10 2.345 1.097 2.068
C11 2.684 -0.214 2.381
Cl12 3.698 -0.533 3.748
C13 2.211 -1.266 1.613
C14 1.391 -1.004 0.521
H15 -0.946 -0.130 -2.662
H16 0.166 -1.308 -2.007
H17 -2.175 -1.930 -1.555
H18 -1.344 -1.631 -0.031
H19 -3.590 -0.627 -0.055
H20 -2.323 0.599 0.132
H21 -3.833 1.183 -1.519
H22 1.259 2.372 0.753
H23 2.719 1.909 2.674
H24 2.482 -2.280 1.866
H25 1.035 -1.835 -0.070

Nc1ccc(C/N=C/CF)cc1

Bonds of each atom but hydrogen, with their lengths:
N1: C2 1.397, H13 1.006, H14 1.006
C2: N1 1.397, C3 1.398, C12 1.393
C3: C2 1.398, C4 1.385, H15 1.082
C4: C3 1.385, C5 1.395, H16 1.082
C5: C4 1.395, C6 1.505, C11 1.391
C6: C5 1.505, N7 1.457, H17 1.092, H18 1.096
N7: C6 1.457, C8 1.266
C8: N7 1.266, C9 1.494, H19 1.096
C9: C8 1.494, F10 1.388, H20 1.086, H21 1.090
F10: C9 1.388
C11: C5 1.391, C12 1.391, H22 1.082
C12: C2 1.393, C11 1.391, H23 1.082

Double bond: N7=C8
Aromatic bonds: C2:C3, C2:C12, C3:C4, C4:C5, C5:C11, C11:C12

N7=C8 E: C6 and C9 on opposite sides

Positions:
N1 3.123 -2.826 0.027
C2 1.962 -2.073 0.222
C3 0.889 -2.181 -0.668
C4 -0.238 -1.391 -0.511
C5 -0.331 -0.469 0.532
C6 -1.554 0.394 0.690
N7 -1.763 1.206 -0.502
C8 -1.685 2.462 -0.363
C9 -1.816 3.364 -1.547
F10 -2.604 4.454 -1.205
C11 0.742 -0.360 1.410
C12 1.875 -1.153 1.265
H13 3.659 -2.980 0.864
H14 2.975 -3.687 -0.472
H15 0.945 -2.886 -1.487
H16 -1.057 -1.481 -1.213
H17 -2.439 -0.235 0.805
H18 -1.456 1.011 1.591
H19 -1.501 2.947 0.602
H20 -2.280 2.836 -2.375
H21 -0.841 3.748 -1.847
H22 0.696 0.350 2.225
H23 2.700 -1.050 1.958